## Geometry, calculated (isolated molecules, Å, at the energy minimum)

29
C12H14O3
C -2.6366 -4.1096 -1.3626
C -1.1447 0.3000 -0.3421
C -3.3198 -0.5796 -0.4920
O -3.5829 -2.8726 0.2368
H 1.8411 1.8291 2.0142
C 2.7860 3.1272 0.5384
C -2.5344 -2.7309 -1.7299
H 1.2693 1.1020 -0.9315
H -2.0716 -2.3065 -2.6026
C -3.2762 -4.1312 -0.1677
H -2.2828 -4.9643 -1.9105
C 3.5717 1.1610 0.8673
C 2.1519 1.7781 0.9696
O -1.0126 0.1593 -1.5339
H -4.2310 -0.4099 0.0735
C -3.1227 -2.0258 -0.7305
H 2.3986 4.0327 0.9991
C 4.1534 2.5838 1.0024
H 3.8464 0.4114 1.6052
H -0.4018 0.9190 1.6260
H -3.3547 -0.0480 -1.4385
H 3.7402 0.7599 -0.1322
O -2.2729 -0.0179 0.3259
H 5.0300 2.8346 0.4110
C 1.0704 1.2137 0.1307
C -0.1298 0.8401 0.5826
H 4.3425 2.8341 2.0449
H 2.7515 3.2328 -0.5461
H -3.5784 -4.9225 0.4924

Structure: O=C(/C=C/C1CCC1)OCc1ccco1